# Bond lengths and angles (computed, gas phase, atoms numbered as in the SMILES, hydrogens last)

## N#CCN(C=O)CCO

bond: length (Å)
- N1#C2: 1.156
- C2-C3: 1.475
- C3-N4: 1.443
- N4-C5: 1.366
- C5=O6: 1.211
- N4-C7: 1.450
- C7-C8: 1.524
- C8-O9: 1.410

angle: value (degrees)
- N1-C2-C3: 175.5
- C2-C3-N4: 111.4
- C3-N4-C5: 116.9
- C3-N4-C7: 119.8
- C5-N4-C7: 121.3
- N4-C5-O6: 123.9
- N4-C7-C8: 113.7
- C7-C8-O9: 111.1

## N#CCN(C=O)CCl

bond: length (Å)
- N1#C2: 1.155
- C2-C3: 1.467
- C3-N4: 1.448
- N4-C5: 1.374
- C5=O6: 1.206
- N4-C7: 1.417
- C7-Cl8: 1.806

angle: value (degrees)
- N1-C2-C3: 177.8
- C2-C3-N4: 110.8
- C3-N4-C5: 118.5
- C3-N4-C7: 119.0
- C5-N4-C7: 120.6
- N4-C5-O6: 124.4
- N4-C7-Cl8: 112.4